Molecules relaxed and distorted, computed positions (Å). Atoms in the order of the SMILES, hydrogens last

# C[C@@H]1C(=O)NC(=O)[C@H]1CO

0.312 eV higher:
C1: at (-1.560, 1.410, -0.696)
C2: at (-0.713, 0.592, 0.263)
C3: at (0.179, 1.471, 1.127)
O4: at (-0.119, 2.485, 1.699)
N5: at (1.496, 0.905, 1.210)
C6: at (1.547, -0.248, 0.377)
O7: at (2.514, -0.973, 0.331)
C8: at (0.248, -0.406, -0.389)
C9: at (-0.211, -1.859, -0.371)
O10: at (0.677, -2.702, -1.062)
H11: at (-2.215, 0.761, -1.275)
H12: at (-0.927, 1.963, -1.390)
H13: at (-2.170, 2.125, -0.149)
H14: at (-1.365, 0.061, 0.963)
H15: at (2.187, 1.223, 1.739)
H16: at (0.452, -0.124, -1.426)
H17: at (-1.179, -1.940, -0.865)
H18: at (-0.340, -2.181, 0.670)
H19: at (1.557, -2.535, -0.706)

Relaxed:
C1: at (-1.560, 1.410, -0.696)
C2: at (-0.713, 0.592, 0.263)
C3: at (0.179, 1.471, 1.127)
O4: at (-0.119, 2.485, 1.699)
N5: at (1.435, 0.877, 1.164)
C6: at (1.547, -0.248, 0.377)
O7: at (2.514, -0.973, 0.331)
C8: at (0.248, -0.406, -0.389)
C9: at (-0.211, -1.859, -0.371)
O10: at (0.677, -2.702, -1.062)
H11: at (-2.215, 0.761, -1.275)
H12: at (-0.927, 1.963, -1.390)
H13: at (-2.170, 2.125, -0.149)
H14: at (-1.365, 0.061, 0.963)
H15: at (2.187, 1.223, 1.739)
H16: at (0.452, -0.124, -1.426)
H17: at (-1.179, -1.940, -0.865)
H18: at (-0.340, -2.181, 0.670)
H19: at (1.557, -2.535, -0.706)

# C1=C[C@H]2[C@@H]1[C@H]2Oc1ccccc1

0.370 eV higher:
C1: at (-1.000, 0.279, -2.532)
C2: at (-0.450, -0.807, -3.074)
C3: at (0.956, -0.334, -2.773)
C4: at (0.307, 0.937, -2.140)
C5: at (1.135, -0.071, -1.326)
O6: at (0.595, -0.937, -0.395)
C7: at (0.224, -0.460, 0.765)
C8: at (-0.320, -1.380, 1.653)
C9: at (-0.735, -0.976, 2.932)
C10: at (-0.662, 0.363, 3.292)
C11: at (-0.146, 1.286, 2.435)
C12: at (0.279, 0.935, 1.145)
H13: at (-2.046, 0.491, -2.247)
H14: at (-0.839, -1.762, -3.414)
H15: at (1.770, -0.291, -3.451)
H16: at (0.585, 1.907, -2.253)
H17: at (2.099, 0.338, -1.034)
H18: at (-0.344, -2.423, 1.418)
H19: at (-1.080, -1.717, 3.663)
H20: at (-0.963, 0.671, 4.298)
H21: at (-0.083, 2.347, 2.675)
H22: at (0.670, 1.595, 0.427)

Relaxed:
C1: at (-1.026, 0.263, -2.512)
C2: at (-0.443, -0.804, -3.077)
C3: at (0.962, -0.311, -2.799)
C4: at (0.290, 0.912, -2.143)
C5: at (1.129, -0.051, -1.337)
O6: at (0.593, -0.953, -0.423)
C7: at (0.205, -0.452, 0.786)
C8: at (-0.299, -1.389, 1.689)
C9: at (-0.718, -0.980, 2.944)
C10: at (-0.640, 0.362, 3.313)
C11: at (-0.136, 1.285, 2.410)
C12: at (0.290, 0.890, 1.142)
H13: at (-2.040, 0.498, -2.228)
H14: at (-0.809, -1.759, -3.423)
H15: at (1.798, -0.296, -3.480)
H16: at (0.576, 1.945, -2.268)
H17: at (2.099, 0.341, -1.042)
H18: at (-0.353, -2.424, 1.385)
H19: at (-1.109, -1.710, 3.638)
H20: at (-0.968, 0.679, 4.292)
H21: at (-0.071, 2.329, 2.683)
H22: at (0.670, 1.623, 0.448)

# O=P(O)(O)O/C=C\CC1CC1

Relaxed:
O1: at (2.398, -0.931, 3.053)
P2: at (2.093, -1.378, 1.703)
O3: at (3.293, -1.348, 0.682)
O4: at (1.560, -2.853, 1.566)
O5: at (0.983, -0.566, 0.931)
C6: at (0.956, 0.823, 1.038)
C7: at (0.438, 1.565, 0.067)
C8: at (-0.142, 1.036, -1.208)
C9: at (-1.651, 1.117, -1.216)
C10: at (-2.428, 0.033, -0.532)
C11: at (-2.429, 0.132, -2.036)
H12: at (4.138, -1.454, 1.128)
H13: at (1.064, -3.120, 2.346)
H14: at (1.349, 1.208, 1.967)
H15: at (0.409, 2.630, 0.249)
H16: at (0.157, -0.004, -1.340)
H17: at (0.260, 1.600, -2.052)
H18: at (-2.060, 2.117, -1.148)
H19: at (-1.856, -0.767, -0.084)
H20: at (-3.333, 0.299, -0.008)
H21: at (-3.333, 0.468, -2.521)
H22: at (-1.865, -0.608, -2.587)

0.155 eV higher:
O1: at (2.398, -0.931, 3.053)
P2: at (2.093, -1.378, 1.703)
O3: at (3.293, -1.348, 0.682)
O4: at (1.560, -2.853, 1.566)
O5: at (0.983, -0.566, 0.931)
C6: at (0.956, 0.823, 1.038)
C7: at (0.438, 1.565, 0.067)
C8: at (-0.142, 1.036, -1.208)
C9: at (-1.651, 1.117, -1.216)
C10: at (-2.428, 0.033, -0.532)
C11: at (-2.429, 0.132, -2.036)
H12: at (4.138, -1.454, 1.128)
H13: at (1.064, -3.120, 2.346)
H14: at (1.349, 1.208, 1.967)
H15: at (0.409, 2.630, 0.249)
H16: at (0.157, -0.004, -1.340)
H17: at (0.260, 1.600, -2.052)
H18: at (-2.060, 2.117, -1.148)
H19: at (-1.903, -0.703, -0.119)
H20: at (-3.333, 0.299, -0.008)
H21: at (-3.333, 0.468, -2.521)
H22: at (-1.865, -0.608, -2.587)

# N#Cc1ccc(C(=N)Cc2ccncc2)cc1

5.388 eV higher:
N1: at (2.199, -6.442, -0.536)
C2: at (1.746, -5.420, -0.523)
C3: at (1.206, -4.087, -0.519)
C4: at (-0.046, -3.807, -1.002)
C5: at (-0.720, -2.543, -0.884)
C6: at (0.158, -1.519, -0.220)
C7: at (-0.513, -0.262, -0.272)
N8: at (-1.633, 0.134, -0.783)
C9: at (0.316, 1.060, 0.444)
C10: at (-0.310, 2.226, 0.404)
C11: at (-1.188, 2.803, 1.423)
C12: at (-1.790, 3.977, 1.414)
N13: at (-1.694, 4.842, 0.442)
C14: at (-0.755, 4.540, -0.455)
C15: at (-0.022, 3.176, -0.632)
C16: at (1.375, -1.793, 0.309)
C17: at (1.845, -3.069, 0.372)
H18: at (-0.534, -4.607, -1.436)
H19: at (-1.572, -2.323, -1.328)
H20: at (-1.822, 1.035, -0.672)
H21: at (1.347, 1.003, -0.150)
H22: at (0.587, 0.751, 1.369)
H23: at (-1.282, 2.112, 2.315)
H24: at (-2.459, 4.221, 2.266)
H25: at (-0.697, 5.147, -1.371)
H26: at (0.512, 2.997, -1.350)
H27: at (2.082, -0.967, 0.818)
H28: at (3.023, -3.261, 0.688)

Relaxed:
N1: at (2.215, -6.446, -0.557)
C2: at (1.772, -5.377, -0.502)
C3: at (1.226, -4.052, -0.433)
C4: at (-0.029, -3.782, -0.989)
C5: at (-0.551, -2.504, -0.920)
C6: at (0.163, -1.474, -0.299)
C7: at (-0.432, -0.110, -0.242)
N8: at (-1.586, 0.064, -0.757)
C9: at (0.391, 0.976, 0.434)
C10: at (-0.278, 2.316, 0.453)
C11: at (-1.125, 2.688, 1.492)
C12: at (-1.743, 3.932, 1.453)
N13: at (-1.577, 4.811, 0.462)
C14: at (-0.769, 4.447, -0.535)
C15: at (-0.108, 3.226, -0.586)
C16: at (1.415, -1.754, 0.252)
C17: at (1.948, -3.036, 0.188)
H18: at (-0.581, -4.577, -1.469)
H19: at (-1.518, -2.275, -1.344)
H20: at (-1.888, 1.031, -0.658)
H21: at (1.353, 1.048, -0.079)
H22: at (0.607, 0.656, 1.457)
H23: at (-1.301, 2.021, 2.327)
H24: at (-2.400, 4.239, 2.256)
H25: at (-0.643, 5.167, -1.332)
H26: at (0.536, 2.992, -1.425)
H27: at (1.990, -0.980, 0.737)
H28: at (2.916, -3.250, 0.616)